Conformers, calculated (gas phase, atoms numbered as in the SMILES, hydrogens last, ±0.004 eV):

C[C@](CC=O)([C@@H](N)Cl)[C@H]1CCCN1:

conformer: shape | relative energy (eV)
1: C1-C2-C3-C4 176°; C2-C3-C4-O5 -95°; C1-C2-C6-N7 66°; C2-C6-N7-H21 68°; C1-C2-C9-C10 -52° | 0.000
2: C1-C2-C3-C4 -66°; C2-C3-C4-O5 0°; C1-C2-C6-N7 37°; C2-C6-N7-H21 58°; C1-C2-C9-C10 -69°; hydrogen bond N7-H···O5 1.99 Å | 0.016
3: C1-C2-C3-C4 63°; C2-C3-C4-O5 -4°; C1-C2-C6-N7 -52°; C2-C6-N7-H21 64°; C1-C2-C9-C10 61° | 0.056
4: C1-C2-C3-C4 46°; C2-C3-C4-O5 135°; C1-C2-C6-N7 -64°; C2-C6-N7-H21 64°; C1-C2-C9-C10 -72°; hydrogen bond N13-H···N7 2.22 Å | 0.058
5: C1-C2-C3-C4 -48°; C2-C3-C4-O5 -151°; C1-C2-C6-N7 -57°; C2-C6-N7-H21 60°; C1-C2-C9-C10 -68°; hydrogen bond N13-H···N7 2.23 Å | 0.074

C[C@@](CC=O)([C@H]1CCCN1)[C@H](N)Cl:

1: C1-C2-C3-C4 64°; C2-C3-C4-O5 131°; C1-C2-C6-C7 174°; C1-C2-C11-N12 57°; C2-C11-N12-H29 174° | 0.000
2: C1-C2-C3-C4 57°; C2-C3-C4-O5 -67°; C1-C2-C6-C7 169°; C1-C2-C11-N12 56°; C2-C11-N12-H29 -64° | 0.096
3: C1-C2-C3-C4 173°; C2-C3-C4-O5 -79°; C1-C2-C6-C7 -63°; C1-C2-C11-N12 -58°; C2-C11-N12-H29 179°; hydrogen bond N12-H···N10 2.10 Å | 0.129
4: C1-C2-C3-C4 171°; C2-C3-C4-O5 150°; C1-C2-C6-C7 -69°; C1-C2-C11-N12 -58°; C2-C11-N12-H29 -180°; hydrogen bond N12-H···N10 2.14 Å | 0.140
5: C1-C2-C3-C4 59°; C2-C3-C4-O5 -80°; C1-C2-C6-C7 -180°; C1-C2-C11-N12 -67°; C2-C11-N12-H29 -68° | 0.203

C[C@H](CC=O)[C@]1(Br)CC[C@@]1(N/C=N\OCCO)B(O)O:

1: C1-C2-C3-C4 78°; C2-C3-C4-O5 6°; C1-C2-C6-Br7 68°; C9-C10-N11-C12 75°; C10-N11-C12-N13 137°; hydrogen bond O17-H···O20 2.23 Å | 0.000
2: C1-C2-C3-C4 65°; C2-C3-C4-O5 -117°; C1-C2-C6-Br7 64°; C9-C10-N11-C12 -38°; C10-N11-C12-N13 -158° | 0.072
3: C1-C2-C3-C4 65°; C2-C3-C4-O5 -133°; C1-C2-C6-Br7 -62°; C9-C10-N11-C12 16°; C10-N11-C12-N13 169°; hydrogen bond O17-H···N13 2.04 Å | 0.143
4: C1-C2-C3-C4 -54°; C2-C3-C4-O5 -144°; C1-C2-C6-Br7 67°; C9-C10-N11-C12 -33°; C10-N11-C12-N13 -159° | 0.194
5: C1-C2-C3-C4 63°; C2-C3-C4-O5 -125°; C1-C2-C6-Br7 -71°; C9-C10-N11-C12 -20°; C10-N11-C12-N13 -156° | 0.213